## Vibrations of C=CC[C@@H]1CC[C@@H](C(F)F)C1=O, C9H12F2O, computed (gas phase, harmonic)

Vibrational wavenumbers, cm⁻¹: 28, 64, 71, 80, 129, 159, 170, 253, 284, 326, 350, 411, 490, 522, 559, 563, 647, 703, 735, 795, 858, 897, 916, 933, 937, 968, 996, 1012, 1022, 1056, 1094, 1131, 1142, 1177, 1185, 1191, 1208, 1262, 1269, 1290, 1319, 1322, 1329, 1348, 1366, 1380, 1404, 1419, 1460, 1489, 1501, 1512, 1696, 1798, 2999, 3033, 3036, 3050, 3070, 3083, 3121, 3122, 3133, 3138, 3146, 3237
Zero-point energy: 123.5 kcal/mol
Entropy at 298.15 K (vibrations below 60 cm^-1 counted as 60): 456.2 J/(mol K)
Rotational constants (GHz): 2.230, 0.456, 0.417